# Reaction thermochemistry, calculated (isolated molecules, 298.15 K, ±2 kJ/mol)

reaction                                                                              ΔH (kJ/mol)
Cc1n[nH]c(C)n1 + ClCl (chlorine) = Cc1n[nH]c(CCl)n1 + Cl (hydrogen chloride)          -107
Cc1n[nH]c(C)n1 + ClCl (chlorine) = Cc1nc(CCl)n[nH]1 + Cl (hydrogen chloride)          -105
COCCPCCl + ClCl (chlorine) = COC(Cl)CPCCl + Cl (hydrogen chloride)                    -137
COCCPCCl + C (methane) = CCPCCl + COC (dimethyl ether)                                27
COCCPCCl + O (water) = COCCPCO + Cl (hydrogen chloride)                               25
COCCPCCl + C (methane) = CCOC + CPCCl                                                 10
COCCPCCl + ClCl (chlorine) = COCCPC(Cl)Cl + Cl (hydrogen chloride)                    -104
CC(O)COS(=O)(=O)O + ClCl (chlorine) = O=S(=O)(O)OCC(O)CCl + Cl (hydrogen chloride)    -112
CC(O)COS(=O)(=O)O = C=CCOS(=O)(=O)O + O (water)                                       75
CC(O)COS(=O)(=O)O = CC(=O)COS(=O)(=O)O + [H][H] (hydrogen)                            71
CC(O)COS(=O)(=O)O + ClCl (chlorine) = CC(O)C(Cl)OS(=O)(=O)O + Cl (hydrogen chloride)  -108
CC(O)COS(=O)(=O)O = CC=COS(=O)(=O)O + O (water)                                       67
CC(O)COS(=O)(=O)O + C (methane) = CC(C)O (2-propanol) + COS(=O)(=O)O                  41
CC(O)COS(=O)(=O)O + C (methane) = CC (ethane) + O=S(=O)(O)OCCO                        30
CC(O)COS(=O)(=O)O + O (water) = CC(O)CO + O=S(=O)(O)O                                 35